## Computed tautomeric equilibria (gas phase, 298.15 K, ±0.4 kcal/mol)

tautomer A	tautomer B	ΔH (A to B) (kcal/mol)	ΔG (A to B) (kcal/mol)
C=CCCCCC(=N)O	C=CCCCCC(N)=O	-12.2	-13.1
C=CCCCC=C(N)O	C=CCCCCC(N)=O	-21.8	-23.3